Reaction enthalpies from bond strengths, calculated (gas phase, 298.15 K, bond dissociation enthalpies in kJ/mol, ±2 kJ/mol):

NC=Cc1cccs1 + S → NC=CS + c1ccsc1; broken C-C in NC=Cc1cccs1 521, S-H in S 380; formed C-S in NC=CS 377, C-H in c1ccsc1 493; ΔH 901 - 870 = 31 kJ/mol